Bonds broken and formed, calculated (isolated molecules, 298.15 K, bond dissociation enthalpies in kJ/mol, ±2 kJ/mol)

Clc1ccc(-c2ccccc2)[nH]1 + ClCl -> Clc1ccc(-c2ccccc2Cl)[nH]1 + Cl: ΔH -119 kJ/mol
  broken: C-H in Clc1ccc(-c2ccccc2)[nH]1 467, Cl-Cl in ClCl 242
  formed: C-Cl in Clc1ccc(-c2ccccc2Cl)[nH]1 397, H-Cl in Cl 431